# Enthalpies of homolysis (computed, gas phase, 298.15 K, some bonds left out, from a machine-learned potential, ±0.02 eV)

## O=C1NC(Cc2ccccc2)C1OC(F)(F)F

bond	radicals formed	enthalpy of homolysis (eV)
C-C	O=C1N[CH]C1OC(F)(F)F + benzyl radical ([CH2]c1ccccc1)	3.444
C-H	O=C1NC([CH]c2ccccc2)C1OC(F)(F)F + hydrogen atom ([H])	3.893
C-O	O=C1[CH]C(Cc2ccccc2)N1 + [O]C(F)(F)F	4.195
C-H	O=C1N[C](Cc2ccccc2)C1OC(F)(F)F + hydrogen atom ([H])	4.232
C-H	O=C1NC(Cc2ccccc2)[C]1OC(F)(F)F + hydrogen atom ([H])	4.277
C-C	[CH2]C1NC(=O)C1OC(F)(F)F + phenyl radical ([c]1ccccc1)	4.487
N-H	O=C1[N]C(Cc2ccccc2)C1OC(F)(F)F + hydrogen atom ([H])	4.709
C-H	O=C1NC(Cc2[c]cccc2)C1OC(F)(F)F + hydrogen atom ([H])	4.890
C-H	O=C1NC(Cc2c[c]ccc2)C1OC(F)(F)F + hydrogen atom ([H])	4.892
C-H	O=C1NC(Cc2cc[c]cc2)C1OC(F)(F)F + hydrogen atom ([H])	4.908
C-F	O=C1NC(Cc2ccccc2)C1O[C](F)F + fluorine atom ([F])	5.583

## Nc1csc(Cc2ccccc2)n1

bond	radicals formed	enthalpy of homolysis (eV)
C-H	Nc1csc([CH]c2ccccc2)n1 + hydrogen atom ([H])	3.388
C-C	[CH2]c1nc(N)cs1 + phenyl radical ([c]1ccccc1)	3.794
N-H	[NH]c1csc(Cc2ccccc2)n1 + hydrogen atom ([H])	3.811
C-C	Nc1cs[c]n1 + benzyl radical ([CH2]c1ccccc1)	3.996
C-N	amino radical ([NH2]) + [c]1csc(Cc2ccccc2)n1	4.621
C-H	Nc1csc(Cc2c[c]ccc2)n1 + hydrogen atom ([H])	4.881
C-H	Nc1csc(Cc2[c]cccc2)n1 + hydrogen atom ([H])	4.884
C-H	Nc1csc(Cc2cc[c]cc2)n1 + hydrogen atom ([H])	4.895
C-H	Nc1[c]sc(Cc2ccccc2)n1 + hydrogen atom ([H])	4.984

## COc1ncc([N+](=O)[O-])cn1

bond	radicals formed	enthalpy of homolysis (eV)
C-N	COc1nc[c]cn1 + O=[N+][O-]	3.186
C-O	methyl radical ([CH3]) + [O]c1ncc([N+](=O)[O-])cn1	3.662
C-H	[CH2]Oc1ncc([N+](=O)[O-])cn1 + hydrogen atom ([H])	4.314
C-H	COc1n[c]c([N+](=O)[O-])cn1 + hydrogen atom ([H])	4.716
C-O	methoxy radical (C[O]) + O=[N+]([O-])c1cn[c]nc1	4.773